Computed bond lengths and angles of C=C[C@@H](N/C=C/CO)P(C)C (isolated molecules, atoms numbered as in the SMILES, hydrogens last):

| bond | length (Å) |
| --- | --- |
| C1=C2 | 1.333 |
| C2-C3 | 1.494 |
| C3-N4 | 1.453 |
| N4-C5 | 1.388 |
| C5=C6 | 1.341 |
| C6-C7 | 1.491 |
| C7-O8 | 1.428 |
| C3-P9 | 1.875 |
| P9-C10 | 1.829 |
| P9-C11 | 1.836 |

| angle | value (degrees) |
| --- | --- |
| C1-C2-C3 | 124.4 |
| C2-C3-N4 | 111.5 |
| C2-C3-P9 | 113.4 |
| N4-C3-P9 | 106.5 |
| C3-N4-C5 | 119.8 |
| N4-C5-C6 | 127.5 |
| C5-C6-C7 | 121.1 |
| C6-C7-O8 | 112.6 |
| C3-P9-C10 | 99.8 |
| C3-P9-C11 | 101.9 |
| C10-P9-C11 | 99.6 |